# Conformers of CO[C@@H](CO)[C@H]1SCC[C@@]1(C)F, computed (isolated molecules, atoms numbered as in the SMILES, hydrogens last, ±0.4 kJ/mol)

conformer: shape | relative energy (kJ/mol)
- 1: C1-O2-C3-C4 93°; O2-C3-C4-O5 60°; C3-C4-O5-H19 -51°; O2-C3-C6-S7 62° | 0.00
- 2: C1-O2-C3-C4 148°; O2-C3-C4-O5 -67°; C3-C4-O5-H19 61°; O2-C3-C6-S7 163° | 8.19
- 3: C1-O2-C3-C4 57°; O2-C3-C4-O5 39°; C3-C4-O5-H19 73°; O2-C3-C6-S7 163° | 8.94
- 4: C1-O2-C3-C4 89°; O2-C3-C4-O5 -155°; C3-C4-O5-H19 -30°; O2-C3-C6-S7 61° | 10.92
- 5: C1-O2-C3-C4 95°; O2-C3-C4-O5 -173°; C3-C4-O5-H19 -174°; O2-C3-C6-S7 -60° | 11.92